**Calculated isomers (isolated molecules, 298.15 K)**

C11H11N3O (±0.7 kcal/mol)

isomer: ΔH relative to the lowest isomer listed (kcal/mol)
[N-]=[N+]=NC(=O)C/C=C/Cc1ccccc1: 66.9
CC(=O)N[N@]1C[C@H]1c1ccc(C#N)cc1: 63.8
CC(=O)N[C@H]1N[C@H]1c1ccc(C#N)cc1: 37.6
N#Cc1ccc([C@](N)(C#N)CCO)cc1: 36.3
N#Cc1ccc(/C=N/C(=O)CCN)cc1: 34.0
N#Cc1ccc(C[C@](O)(C#N)CN)cc1: 32.6
N#CCC[C@](N)(O)c1ccc(C#N)cc1: 27.0
N#CC[C@](N)(O)Cc1ccc(C#N)cc1: 24.9
C/N=C(/CC(N)=O)c1ccc(C#N)cc1: 24.6
CC(=O)NCC(=N)c1ccc(C#N)cc1: 22.1
CC(=O)NC(=N)Cc1ccc(C#N)cc1: 15.8
Cc1ccc(-c2c[nH]c(=O)nc2N)cc1: 0.0

C7H9F3O4 (±0.6 kcal/mol)

COC[C@H](O)/C=C/C(=O)OC(F)(F)F: 21.3
CC(=O)O[C@H](C[C@H]1CO1)OC(F)(F)F: 20.1
O=C(/C=C/CCO)OCOC(F)(F)F: 14.5
C=C[C@H](OC(=O)CCO)OC(F)(F)F: 13.5
CC(=O)CC(=O)C[C@H](O)OC(F)(F)F: 0.0

C14H17NO (±0.3 kcal/mol)

CC(=O)C/C=C/[C@H]1C[C@@H]1c1ccc(N)cc1: 2.0
CC(=O)C/C=C\[C@H]1C[C@@H]1c1ccc(N)cc1: 1.5
CC(=O)C/C=C\[C@H]1C[C@H]1c1ccc(N)cc1: 1.5
CC(=O)C/C=C/[C@H]1C[C@H]1c1ccc(N)cc1: 0.0

C4H3FN2O2 (±0.4 kcal/mol)

O=[N+]([O-])c1ccc(F)[nH]1: 83.5
NC(=O)c1cc(F)on1: 36.6
O=C(O)c1cc(F)[nH]n1: 17.2
NC(=O)c1nc(F)co1: 14.7
O=C(O)c1cc(F)n[nH]1: 12.4
NC(=O)c1coc(F)n1: 10.0
O=C(O)c1c[nH]c(F)n1: 0.4
O=C(O)c1nc(F)c[nH]1: 0.0

C11H10N2O2 (±0.2 kcal/mol)

N#Cc1ccc([C@H]2C(=O)N[C@H]2CO)cc1: 0.5
N#Cc1ccc([C@H]2C(=O)N[C@@H]2CO)cc1: 0.0

C5H8O3S (±0.19 kcal/mol)

CC(=O)O/C=C\[S@](C)=O: 1.5
CC(=O)O/C=C/[S@](C)=O: 0.0

C5H11NO2S (±0.4 kcal/mol)

CSC(C)(C)C[N+](=O)[O-]: 64.6
CN(C)[C@H]1O[C@@H]1[S@@](C)=O: 63.0
CC(=O)O[C@H](S)CCN: 0.0

C5H8ClN (±0.17 kcal/mol)

NC/C=C\C=C\Cl: 2.1
NC/C=C\C=C/Cl: 1.9
NC/C=C/C=C/Cl: 0.6
NC/C=C/C=C\Cl: 0.0